Calculated reaction enthalpies from bond strengths (gas phase, 298.15 K, bond dissociation enthalpies in kJ/mol, from a machine-learned potential, ±2 kJ/mol)

O=CCOc1cccc(CO)c1 + Cl (hydrogen chloride) → O=CCOc1cccc(CO)c1Cl + [H][H] (hydrogen): ΔH 69.1 kJ/mol
  broken: C-H in O=CCOc1cccc(CO)c1 475.4, Cl-H in Cl (hydrogen chloride) 431.1
  formed: C-Cl in O=CCOc1cccc(CO)c1Cl 402.0, H-H in [H][H] (hydrogen) 435.4